Calculated positions (bohr) and forces (hartree/bohr, ±0.00018), a distorted molecule. Atoms in the order of the SMILES, hydrogens last

[SiH3][C@H]1CN1:

Energy above the relaxed shape: 0.0032 hartree

atom x y z Fx Fy Fz
Si1 -2.566 -1.091 0.074 -0.0122 0.0111 0.0066
C2 0.648 -0.271 1.154 -0.0090 0.0011 -0.0027
C3 2.508 0.332 -0.835 0.0261 -0.0017 0.0226
N4 1.549 2.373 0.779 0.0236 -0.0200 0.0121
H5 -4.524 -0.516 2.034 0.0052 -0.0005 -0.0043
H6 -3.059 0.538 -2.162 0.0008 -0.0024 0.0010
H7 -2.867 -3.746 -0.576 0.0015 -0.0076 -0.0029
H8 1.345 -1.140 2.869 0.0024 0.0027 0.0004
H9 1.959 0.293 -2.753 -0.0065 -0.0003 -0.0177
H10 4.478 -0.155 -0.467 -0.0065 0.0015 -0.0035
H11 0.370 3.341 -0.277 -0.0253 0.0161 -0.0115